Geometry, computed (isolated molecules, Å, at the energy minimum)

C#CCOC(=O)/C=C/N(C)C, C8H11NO2

Rotational constants (GHz): 3.442, 0.387, 0.351

22
C#CCOC(=O)/C=C/N(C)C
C -4.73 -0.78 -2.86
C -3.75 -0.14 -2.60
C -2.56 0.66 -2.31
O -1.81 -0.02 -1.31
C -0.64 0.59 -0.99
O -0.29 1.62 -1.53
C 0.07 -0.14 0.05
C 1.26 0.36 0.47
N 2.09 -0.20 1.38
C 3.09 0.63 2.02
C 1.67 -1.38 2.10
H -5.59 -1.36 -3.09
H -1.95 0.79 -3.20
H -2.84 1.65 -1.95
H -0.38 -1.04 0.43
H 1.60 1.29 0.03
H 3.97 0.03 2.25
H 2.72 1.08 2.94
H 3.39 1.42 1.34
H 0.85 -1.16 2.79
H 2.51 -1.77 2.65
H 1.32 -2.13 1.39

C#CCOC(=O)/C=C\N(C)C, C8H11NO2

Rotational constants (GHz): 2.485, 0.547, 0.484

22
C#CCOC(=O)/C=C\N(C)C
C -1.23 -3.54 -2.08
C -0.26 -2.85 -2.28
C 0.92 -2.02 -2.52
O 1.47 -1.51 -1.31
C 0.83 -0.40 -0.82
O -0.10 0.11 -1.41
C 1.48 0.06 0.39
C 1.02 1.00 1.26
N -0.23 1.48 1.46
C -0.42 2.69 2.21
C -1.42 0.83 0.94
H -2.08 -4.15 -1.91
H 1.71 -2.63 -2.96
H 0.67 -1.21 -3.19
H 2.48 -0.30 0.55
H 1.74 1.42 1.95
H -1.19 2.55 2.97
H 0.51 2.97 2.70
H -0.73 3.52 1.56
H -1.70 1.20 -0.04
H -1.24 -0.24 0.86
H -2.22 1.01 1.65

C#CCOC(=O)/C=C/S, C6H6O2S

Rotational constants (GHz): 5.153, 0.459, 0.422

15
C#CCOC(=O)/C=C/S
C 3.27 2.30 -0.89
C 2.58 1.56 -0.24
C 1.77 0.66 0.57
O 0.56 0.39 -0.15
C -0.28 -0.44 0.51
O -0.03 -0.91 1.60
C -1.50 -0.67 -0.27
C -2.45 -1.47 0.23
S -3.96 -1.90 -0.50
H 3.88 2.95 -1.47
H 2.30 -0.28 0.76
H 1.54 1.11 1.53
H -1.58 -0.19 -1.24
H -2.29 -1.93 1.20
H -3.81 -1.19 -1.62